**Geometry (calculated, isolated molecules, Å, at the energy minimum)**

20
C6H9NO3S
H 0.522 0.415 3.049
N -2.410 -2.288 -1.363
C 1.415 0.239 0.360
C 0.302 0.262 -0.661
H 2.201 -0.485 -1.570
O -3.613 -2.226 -1.589
H -0.638 1.235 1.950
H 2.056 1.342 -1.433
H -0.251 1.192 -0.708
C 1.749 0.366 -1.085
S 1.616 1.708 1.366
C -0.435 -0.978 -0.900
O 1.149 2.838 0.528
C 0.288 1.334 2.513
H 1.638 -0.686 0.876
H 0.103 -1.918 -0.876
C -1.742 -1.017 -1.144
H 0.223 2.166 3.208
O -1.759 -3.321 -1.311
H -2.415 -0.179 -1.210
SMILES: C[S@](=O)[C@@H]1C[C@H]1/C=C/[N+](=O)[O-]

28
C12H13FOS
C -2.090 -1.407 2.983
H 2.793 1.066 -0.074
C -0.577 -0.739 1.266
C -1.648 -0.355 0.451
C 2.083 1.224 -0.877
H 1.335 2.885 -2.123
H 2.849 -1.424 -0.680
H 0.436 -0.653 0.900
H 0.443 1.575 0.536
C -1.468 0.194 -0.901
S 2.451 0.256 -2.322
H 1.858 3.385 -0.446
C 1.520 2.594 -1.097
H -3.788 -0.270 0.314
C -0.472 0.978 -1.342
O 3.905 0.389 -2.571
H 1.154 -1.459 -1.291
C 2.205 -1.348 -1.554
C -0.790 -1.265 2.534
H 0.031 -1.571 3.166
H 2.489 -2.094 -2.292
F -2.302 -1.912 4.208
H -4.179 -1.197 2.588
H -2.254 -0.049 -1.607
H -0.491 1.276 -2.383
C -3.179 -1.059 2.204
C 0.633 1.523 -0.527
C -2.947 -0.542 0.937
SMILES: C[S@](=O)[C@H]1C[C@H]1/C=C\c1ccc(F)cc1

28
C12H13FOS
H -0.895 -2.581 0.442
H 1.901 1.259 -2.729
H -2.029 1.726 -1.095
C -0.488 3.491 -3.504
C -0.072 -1.406 2.081
H 1.461 -2.714 3.990
H 0.565 -1.413 4.844
C 0.734 2.849 -3.554
H -0.069 -0.378 2.421
C -0.659 -0.528 -0.266
H 1.330 -2.922 1.309
O -0.657 -3.902 2.626
C -1.256 2.022 -1.791
H 1.819 -1.187 0.959
H -2.426 3.637 -2.618
F -0.708 4.538 -4.317
H -1.712 -0.282 -0.347
H 0.282 -3.122 5.271
C 1.033 -1.890 1.188
H 1.493 3.190 -4.243
C -0.338 -1.668 0.620
C -1.490 3.098 -2.634
C 0.524 -2.433 4.466
C 0.245 0.183 -0.950
S -0.787 -2.559 3.245
C 0.950 1.773 -2.702
H 1.287 -0.114 -0.898
C -0.037 1.335 -1.815
SMILES: C[S@](=O)[C@H]1C[C@@H]1/C=C/c1ccc(F)cc1